**Effects of one substituent (calculated, gas phase, 298.15 K, ±0.5 kcal/mol)**

Bond dissociation enthalpy:

substituent,molecule,product,bond dissociation enthalpy (kcal/mol)
H,N#CCCc1ccncc1,N#CC[CH]c1ccncc1 + [H],90.1
cyclobutyl,N#CC(Cc1ccncc1)C1CCC1,N#CC([CH]c1ccncc1)C1CCC1 + [H],90.9
propargyl,C#CCC(C#N)Cc1ccncc1,C#CCC(C#N)[CH]c1ccncc1 + [H],91.6
propynyl,CC#CC(C#N)Cc1ccncc1,CC#CC(C#N)[CH]c1ccncc1 + [H],91.8
carbamoyl,N#CC(Cc1ccncc1)C(N)=O,N#CC([CH]c1ccncc1)C(N)=O + [H],92.0
amino,N#CC(N)Cc1ccncc1,N#CC(N)[CH]c1ccncc1 + [H],92.9

Deprotonation enthalpy:

substituent,molecule,product,deprotonation enthalpy (kcal/mol)
carboxy,O=C(O)N1CCC(O)CC1=O,O=C(O)N1CCC(O)[CH-]C1=O,338.4
cyano,N#CN1CCC(O)CC1=O,N#CN1CCC(O)[CH-]C1=O,346.0
nitro,O=C1CC(O)CCN1[N+](=O)[O-],O=C1[CH-]C(O)CCN1[N+](=O)[O-],346.3
formyl,O=CN1CCC(O)CC1=O,O=CN1CCC(O)[CH-]C1=O,347.4
methylsulfonyl,CS(=O)(=O)N1CCC(O)CC1=O,CS(=O)(=O)N1CCC(O)[CH-]C1=O,347.5
carbamoyl,NC(=O)N1CCC(O)CC1=O,NC(=O)N1CCC(O)[CH-]C1=O,348.6
acetyl,CC(=O)N1CCC(O)CC1=O,CC(=O)N1CCC(O)[CH-]C1=O,349.8
trifluoromethyl,O=C1CC(O)CCN1C(F)(F)F,O=C1[CH-]C(O)CCN1C(F)(F)F,352.1
methoxycarbonyl,COC(=O)N1CCC(O)CC1=O,COC(=O)N1CCC(O)[CH-]C1=O,353.3
fluoro,O=C1CC(O)CCN1F,O=C1[CH-]C(O)CCN1F,355.1
ethynyl,C#CN1CCC(O)CC1=O,C#CN1CCC(O)[CH-]C1=O,355.3
acetamido,CC(=O)NN1CCC(O)CC1=O,CC(=O)NN1CCC(O)[CH-]C1=O,355.5
chloro,O=C1CC(O)CCN1Cl,O=C1[CH-]C(O)CCN1Cl,355.9
hydroxy,O=C1CC(O)CCN1O,O=C1[CH-]C(O)CCN1O,356.1
vinyl,C=CN1CCC(O)CC1=O,C=CN1CCC(O)[CH-]C1=O,357.1
phenyl,O=C1CC(O)CCN1c1ccccc1,O=C1[CH-]C(O)CCN1c1ccccc1,357.4
hydroxymethyl,O=C1CC(O)CCN1CO,O=C1[CH-]C(O)CCN1CO,357.7
bromo,O=C1CC(O)CCN1Br,O=C1[CH-]C(O)CCN1Br,357.9
mercapto,O=C1CC(O)CCN1S,O=C1[CH-]C(O)CCN1S,358.3
acetoxy,CC(=O)ON1CCC(O)CC1=O,CC(=O)ON1CCC(O)[CH-]C1=O,359.1
methoxy,CON1CCC(O)CC1=O,CON1CCC(O)[CH-]C1=O,359.8
methylthio,CSN1CCC(O)CC1=O,CSN1CCC(O)[CH-]C1=O,360.3
benzyl,O=C1CC(O)CCN1Cc1ccccc1,O=C1[CH-]C(O)CCN1Cc1ccccc1,361.1
aminomethyl,NCN1CCC(O)CC1=O,NCN1CCC(O)[CH-]C1=O,361.2
amino,NN1CCC(O)CC1=O,NN1CCC(O)[CH-]C1=O,361.8
dimethylamino,CN(C)N1CCC(O)CC1=O,CN(C)N1CCC(O)[CH-]C1=O,362.5
cyclopropyl,O=C1CC(O)CCN1C1CC1,O=C1[CH-]C(O)CCN1C1CC1,363.7
isopropyl,CC(C)N1CCC(O)CC1=O,CC(C)N1CCC(O)[CH-]C1=O,364.4
H,O=C1CC(O)CCN1,O=C1[CH-]C(O)CCN1,364.5
methyl,CN1CCC(O)CC1=O,CN1CCC(O)[CH-]C1=O,365.0
ethyl,CCN1CCC(O)CC1=O,CCN1CCC(O)[CH-]C1=O,365.1
tert-butyl,CC(C)(C)N1CCC(O)CC1=O,CC(C)(C)N1CCC(O)[CH-]C1=O,366.5

Proton affinity:

substituent,molecule,product,proton affinity (kcal/mol)
nitro,CC(=O)Oc1nc([N+](=O)[O-])cs1,CC(=O)Oc1[nH+]c([N+](=O)[O-])cs1,208.4
cyano,CC(=O)Oc1nc(C#N)cs1,CC(=O)Oc1[nH+]c(C#N)cs1,208.7
trifluoromethyl,CC(=O)Oc1nc(C(F)(F)F)cs1,CC(=O)Oc1[nH+]c(C(F)(F)F)cs1,211.5
fluoro,CC(=O)Oc1nc(F)cs1,CC(=O)Oc1[nH+]c(F)cs1,211.7
methylsulfonyl,CC(=O)Oc1nc(S(C)(=O)=O)cs1,CC(=O)Oc1[nH+]c(S(C)(=O)=O)cs1,213.0
chloro,CC(=O)Oc1nc(Cl)cs1,CC(=O)Oc1[nH+]c(Cl)cs1,215.4
bromo,CC(=O)Oc1nc(Br)cs1,CC(=O)Oc1[nH+]c(Br)cs1,216.4
formyl,CC(=O)Oc1nc(C=O)cs1,CC(=O)Oc1[nH+]c(C=O)cs1,216.7
hydroxy,CC(=O)Oc1nc(O)cs1,CC(=O)Oc1[nH+]c(O)cs1,217.4
carbamoyl,CC(=O)Oc1nc(C(N)=O)cs1,CC(=O)Oc1[nH+]c(C(N)=O)cs1,217.6
carboxy,CC(=O)Oc1nc(C(=O)O)cs1,CC(=O)Oc1[nH+]c(C(=O)O)cs1,218.3
mercapto,CC(=O)Oc1nc(S)cs1,CC(=O)Oc1[nH+]c(S)cs1,219.4
acetyl,CC(=O)Oc1nc(C(C)=O)cs1,CC(=O)Oc1[nH+]c(C(C)=O)cs1,219.8
ethynyl,C#Cc1csc(OC(C)=O)n1,C#Cc1csc(OC(C)=O)[nH+]1,220.3
H,CC(=O)Oc1nccs1,CC(=O)Oc1[nH+]ccs1,220.8
acetoxy,CC(=O)Oc1csc(OC(C)=O)n1,CC(=O)Oc1csc(OC(C)=O)[nH+]1,220.8
amino,CC(=O)Oc1nc(N)cs1,CC(=O)Oc1[nH+]c(N)cs1,221.9
methoxycarbonyl,COC(=O)c1csc(OC(C)=O)n1,COC(=O)c1csc(OC(C)=O)[nH+]1,222.2
methylthio,CSc1csc(OC(C)=O)n1,CSc1csc(OC(C)=O)[nH+]1,222.3
vinyl,C=Cc1csc(OC(C)=O)n1,C=Cc1csc(OC(C)=O)[nH+]1,222.4
methoxy,COc1csc(OC(C)=O)n1,COc1csc(OC(C)=O)[nH+]1,222.5
acetamido,CC(=O)Nc1csc(OC(C)=O)n1,CC(=O)Nc1csc(OC(C)=O)[nH+]1,223.4
dimethylamino,CC(=O)Oc1nc(N(C)C)cs1,CC(=O)Oc1[nH+]c(N(C)C)cs1,223.5
methyl,CC(=O)Oc1nc(C)cs1,CC(=O)Oc1[nH+]c(C)cs1,223.9
cyclopropyl,CC(=O)Oc1nc(C2CC2)cs1,CC(=O)Oc1[nH+]c(C2CC2)cs1,224.0
hydroxymethyl,CC(=O)Oc1nc(CO)cs1,CC(=O)Oc1[nH+]c(CO)cs1,224.0
isopropyl,CC(=O)Oc1nc(C(C)C)cs1,CC(=O)Oc1[nH+]c(C(C)C)cs1,224.1
phenyl,CC(=O)Oc1nc(-c2ccccc2)cs1,CC(=O)Oc1[nH+]c(-c2ccccc2)cs1,224.6
ethyl,CCc1csc(OC(C)=O)n1,CCc1csc(OC(C)=O)[nH+]1,224.6
tert-butyl,CC(=O)Oc1nc(C(C)(C)C)cs1,CC(=O)Oc1[nH+]c(C(C)(C)C)cs1,225.9
benzyl,CC(=O)Oc1nc(Cc2ccccc2)cs1,CC(=O)Oc1[nH+]c(Cc2ccccc2)cs1,226.0
aminomethyl,CC(=O)Oc1nc(CN)cs1,CC(=O)Oc1[nH+]c(CN)cs1,226.9